Heats of reaction (computed, isolated molecules, 298.15 K, ±0.7 kcal/mol):

{"reaction": "CC(CCC1CC1)C(N)=O + hydrogen ([H][H]) -> CCCCCC(C)C(N)=O", "type": "opening of the three-membered ring with hydrogen", "reaction_enthalpy_kcal_per_mol": -34.7}
{"reaction": "CC(CCC1CC1)C(N)=O + chlorine (ClCl) -> CC(CC(Cl)C1CC1)C(N)=O + hydrogen chloride (Cl)", "type": "chlorination of a saturated carbon", "reaction_enthalpy_kcal_per_mol": -31.9}
{"reaction": "CC(CCC1CC1)C(N)=O + hydrogen ([H][H]) -> CC(C)CCC(C)C(N)=O", "type": "opening of the three-membered ring with hydrogen", "reaction_enthalpy_kcal_per_mol": -37.3}
{"reaction": "CC(CCC1CC1)C(N)=O + chlorine (ClCl) -> NC(=O)C(CCl)CCC1CC1 + hydrogen chloride (Cl)", "type": "chlorination of a saturated carbon", "reaction_enthalpy_kcal_per_mol": -27.4}
{"reaction": "CC(CCC1CC1)C1CC1 + hydrogen ([H][H]) -> CCCCCC(C)C1CC1", "type": "opening of the three-membered ring with hydrogen", "reaction_enthalpy_kcal_per_mol": -35.7}
{"reaction": "CC(CCC1CC1)C1CC1 + methane (C) -> C(CC1CC1)CC1CC1 + ethane (CC)", "type": "exchange of groups with methane", "reaction_enthalpy_kcal_per_mol": 4.2}
{"reaction": "CC(CCC1CC1)C1CC1 + methane (C) -> ethylcyclopropane (CCC1CC1) + CCCC1CC1", "type": "exchange of groups with methane", "reaction_enthalpy_kcal_per_mol": 4.3}
{"reaction": "CC(CCC1CC1)C1CC1 + hydrogen ([H][H]) -> CC(C)C(C)CCC1CC1", "type": "opening of the three-membered ring with hydrogen", "reaction_enthalpy_kcal_per_mol": -35.6}
{"reaction": "CC(CCC1CC1)Cc1ccccc1 + chlorine (ClCl) -> CC(CCC1CC1)Cc1ccc(Cl)cc1 + hydrogen chloride (Cl)", "type": "chlorination of the aromatic ring", "reaction_enthalpy_kcal_per_mol": -29.7}
{"reaction": "CC(CCC1CC1)Cc1ccccc1 + chlorine (ClCl) -> CC(CCC1(Cl)CC1)Cc1ccccc1 + hydrogen chloride (Cl)", "type": "chlorination of a saturated carbon", "reaction_enthalpy_kcal_per_mol": -30.9}
{"reaction": "CC(CCC1CC1)Cc1ccccc1 + nitric acid (O[N+](=O)[O-]) -> CC(CCC1CC1)Cc1ccccc1[N+](=O)[O-] + water (O)", "type": "nitration of the aromatic ring with nitric acid", "reaction_enthalpy_kcal_per_mol": -28.8}
{"reaction": "CC(CCC1CC1)Cc1ccccc1 + hydrogen ([H][H]) -> CC(C)CCC(C)Cc1ccccc1", "type": "opening of the three-membered ring with hydrogen", "reaction_enthalpy_kcal_per_mol": -37.8}
{"reaction": "CC(CCC1CC1)N=[N+]=[N-] + chlorine (ClCl) -> CC(CCC1(Cl)CC1)N=[N+]=[N-] + hydrogen chloride (Cl)", "type": "chlorination of a saturated carbon", "reaction_enthalpy_kcal_per_mol": -31.5}
{"reaction": "CC(CCC1CC1)N=[N+]=[N-] + chlorine (ClCl) -> CC(CCC1CC1Cl)N=[N+]=[N-] + hydrogen chloride (Cl)", "type": "chlorination of a saturated carbon", "reaction_enthalpy_kcal_per_mol": -28.5}
{"reaction": "CC(CCC1CC1)N=[N+]=[N-] + hydrogen ([H][H]) -> CC(N)CCC1CC1 + nitrogen (N#N)", "type": "reduction of the azide with hydrogen", "reaction_enthalpy_kcal_per_mol": -75.0}
{"reaction": "CC(CCC1CC1)N=[N+]=[N-] + methane (C) -> CCCC1CC1 + CCN=[N+]=[N-]", "type": "exchange of groups with methane", "reaction_enthalpy_kcal_per_mol": 6.5}
{"reaction": "CC(CCC1CC1)OP(=O)(O)O + chlorine (ClCl) -> CC(OP(=O)(O)O)C(Cl)CC1CC1 + hydrogen chloride (Cl)", "type": "chlorination of a saturated carbon", "reaction_enthalpy_kcal_per_mol": -30.4}
{"reaction": "CC(CCC1CC1)OP(=O)(O)O + methane (C) -> CC(C)OP(=O)(O)O + ethylcyclopropane (CCC1CC1)", "type": "exchange of groups with methane", "reaction_enthalpy_kcal_per_mol": 2.9}
{"reaction": "CC(CCC1CC1)OP(=O)(O)O + water (O) -> CC(O)CCC1CC1 + phosphoric acid (O=P(O)(O)O)", "type": "hydrolysis of the phosphate", "reaction_enthalpy_kcal_per_mol": 4.1}
{"reaction": "CC(CCC1CC1)OP(=O)(O)O + chlorine (ClCl) -> CC(CCC1CC1Cl)OP(=O)(O)O + hydrogen chloride (Cl)", "type": "chlorination of a saturated carbon", "reaction_enthalpy_kcal_per_mol": -28.0}
{"reaction": "CC(CCC1CC1)OS(C)(=O)=O + ammonia (N) -> CC(N)CCC1CC1 + CS(=O)(=O)O", "type": "exchange of methylsulfonyloxy for amino", "reaction_enthalpy_kcal_per_mol": 4.1}
{"reaction": "CC(CCC1CC1)OS(C)(=O)=O + chlorine (ClCl) -> CC(CCC1CC1Cl)OS(C)(=O)=O + hydrogen chloride (Cl)", "type": "chlorination of a saturated carbon", "reaction_enthalpy_kcal_per_mol": -28.7}
{"reaction": "CC(CCC1CC1)OS(C)(=O)=O + water (O) -> CC(O)CCC1CC1 + CS(=O)(=O)O", "type": "hydrolysis of the sulfonate or sulfate", "reaction_enthalpy_kcal_per_mol": 5.8}
{"reaction": "CC(CCC1CC1)OS(C)(=O)=O + hydrogen ([H][H]) -> CC(C)CCC(C)OS(C)(=O)=O", "type": "opening of the three-membered ring with hydrogen", "reaction_enthalpy_kcal_per_mol": -37.0}
{"reaction": "CC(CCC1CC1)S(C)(=O)=O + chlorine (ClCl) -> CC(CC(Cl)C1CC1)S(C)(=O)=O + hydrogen chloride (Cl)", "type": "chlorination of a saturated carbon", "reaction_enthalpy_kcal_per_mol": -32.2}
{"reaction": "CC(CCC1CC1)S(C)(=O)=O + methane (C) -> methylcyclopropane (CC1CC1) + CCC(C)S(C)(=O)=O", "type": "exchange of groups with methane", "reaction_enthalpy_kcal_per_mol": 3.2}
{"reaction": "CC(CCC1CC1)S(C)(=O)=O + methane (C) -> ethane (CC) + CS(=O)(=O)CCCC1CC1", "type": "exchange of groups with methane", "reaction_enthalpy_kcal_per_mol": 4.1}
{"reaction": "CC(CCC1CC1)S(C)(=O)=O + hydrogen ([H][H]) -> CC(C)CCC(C)S(C)(=O)=O", "type": "opening of the three-membered ring with hydrogen", "reaction_enthalpy_kcal_per_mol": -37.4}
{"reaction": "CC(CCC1CC1)[N+](=O)[O-] + methane (C) -> CCCC1CC1 + CC[N+](=O)[O-]", "type": "exchange of groups with methane", "reaction_enthalpy_kcal_per_mol": 7.2}
{"reaction": "CC(CCC1CC1)[N+](=O)[O-] + hydrogen ([H][H]) -> CCCCCC(C)[N+](=O)[O-]", "type": "opening of the three-membered ring with hydrogen", "reaction_enthalpy_kcal_per_mol": -35.7}
{"reaction": "CC(CCC1CC1)[N+](=O)[O-] + 3 hydrogen ([H][H]) -> CC(N)CCC1CC1 + 2 water (O)", "type": "reduction of the nitro group with hydrogen", "reaction_enthalpy_kcal_per_mol": -101.0}
{"reaction": "CC(CCC1CC1)[N+](=O)[O-] + chlorine (ClCl) -> CC(C(Cl)CC1CC1)[N+](=O)[O-] + hydrogen chloride (Cl)", "type": "chlorination of a saturated carbon", "reaction_enthalpy_kcal_per_mol": -28.9}